Conformers (computed, isolated molecules, atoms numbered as in the SMILES, hydrogens last, machine-learned potential, ±0.1 kcal/mol):

C=Cc1nccnc1[C@](N)(CC(N)=O)CP(C)C

conformer	shape	ΔE (kcal/mol)
1	C1-C2-C3-N4 -11°; N7-C8-C9-N10 4°; C8-C9-N10-H24 -39°; C8-C9-C11-C12 -165°; C9-C11-C12-N13 -62°; hydrogen bond N13-H···N10 2.12 Å	0.00
2	C1-C2-C3-N4 19°; N7-C8-C9-N10 122°; C8-C9-N10-H24 -63°; C8-C9-C11-C12 -79°; C9-C11-C12-N13 98°; hydrogen bond N13-H···N7 2.15 Å	1.84
3	C1-C2-C3-N4 -15°; N7-C8-C9-N10 -132°; C8-C9-N10-H24 -175°; C8-C9-C11-C12 -177°; C9-C11-C12-N13 146°; hydrogen bond N10-H···O14 2.12 Å	2.05
4	C1-C2-C3-N4 20°; N7-C8-C9-N10 -13°; C8-C9-N10-H24 -74°; C8-C9-C11-C12 50°; C9-C11-C12-N13 -120°; hydrogen bond N10-H···O14 2.12 Å	2.38
5	C1-C2-C3-N4 -23°; N7-C8-C9-N10 -125°; C8-C9-N10-H24 176°; C8-C9-C11-C12 -51°; C9-C11-C12-N13 106°	2.75

O[C@H](c1ccccc1)[C@@H](CSc1ccncc1)Nc1cc[nH]c1

conformer	shape	ΔE (kcal/mol)
1	H24-O1-C2-C3 84°; O1-C2-C3-C4 161°; O1-C2-C9-C10 -74°; C2-C9-C10-S11 173°; C9-C10-S11-C12 51°	0.00
2	H24-O1-C2-C3 159°; O1-C2-C3-C4 -39°; O1-C2-C9-C10 179°; C2-C9-C10-S11 62°; C9-C10-S11-C12 167°	0.65
3	H24-O1-C2-C3 158°; O1-C2-C3-C4 142°; O1-C2-C9-C10 180°; C2-C9-C10-S11 60°; C9-C10-S11-C12 155°	0.67
4	H24-O1-C2-C3 160°; O1-C2-C3-C4 -45°; O1-C2-C9-C10 179°; C2-C9-C10-S11 -93°; C9-C10-S11-C12 -173°	2.14
5	H24-O1-C2-C3 75°; O1-C2-C3-C4 -10°; O1-C2-C9-C10 -60°; C2-C9-C10-S11 -75°; C9-C10-S11-C12 105°	3.10

COc1c[nH]nc1NC(=O)NC(F)(F)c1ccc(F)nn1

conformer	shape	ΔE (kcal/mol)
1	C1-O2-C3-C4 0°; N6-C7-N8-C9 -4°; C7-N8-C9-O10 -176°; N8-C9-N11-C12 -175°; C9-N11-C12-F13 170°; hydrogen bond N11-H···N6 1.94 Å	0.00
2	C1-O2-C3-C4 2°; N6-C7-N8-C9 -9°; C7-N8-C9-O10 -174°; N8-C9-N11-C12 -174°; C9-N11-C12-F13 168°; hydrogen bond N11-H···N6 1.94 Å	0.01
3	C1-O2-C3-C4 1°; N6-C7-N8-C9 -5°; C7-N8-C9-O10 -178°; N8-C9-N11-C12 180°; C9-N11-C12-F13 58°; hydrogen bond N11-H···N6 1.94 Å	0.72
4	C1-O2-C3-C4 0°; N6-C7-N8-C9 -7°; C7-N8-C9-O10 -174°; N8-C9-N11-C12 -167°; C9-N11-C12-F13 70°; hydrogen bond N11-H···N6 1.94 Å	2.75

O=C(N[C@H]1CCC[C@@H]2C[C@@H]21)c1nccs1

conformer	shape	ΔE (kcal/mol)
1	O1-C2-N3-C4 2°; C2-N3-C4-C5 80°; O1-C2-C11-N12 -178°	0.00
2	O1-C2-N3-C4 5°; C2-N3-C4-C5 82°; O1-C2-C11-N12 -178°	0.72
3	O1-C2-N3-C4 -1°; C2-N3-C4-C5 -67°; O1-C2-C11-N12 -180°	1.71
4	O1-C2-N3-C4 1°; C2-N3-C4-C5 -90°; O1-C2-C11-N12 -180°	3.34
5	O1-C2-N3-C4 2°; C2-N3-C4-C5 82°; O1-C2-C11-N12 -179°	3.64

c1cc(CCC2CCC2)cc(OCc2nnc3ncncc3n2)c1

conformer	shape	ΔE (kcal/mol)
1	C2-C3-C4-C5 -124°; C3-C4-C5-C6 55°; C4-C5-C6-C7 64°; C10-C11-O12-C13 -8°; C11-O12-C13-C14 -65°	0.00
2	C2-C3-C4-C5 -73°; C3-C4-C5-C6 -61°; C4-C5-C6-C7 -177°; C10-C11-O12-C13 -163°; C11-O12-C13-C14 60°	0.78
3	C2-C3-C4-C5 -99°; C3-C4-C5-C6 -166°; C4-C5-C6-C7 68°; C10-C11-O12-C13 -8°; C11-O12-C13-C14 -60°	1.25
4	C2-C3-C4-C5 -109°; C3-C4-C5-C6 59°; C4-C5-C6-C7 175°; C10-C11-O12-C13 174°; C11-O12-C13-C14 -67°	2.60
5	C2-C3-C4-C5 101°; C3-C4-C5-C6 -64°; C4-C5-C6-C7 -171°; C10-C11-O12-C13 180°; C11-O12-C13-C14 179°	3.20

CN(C)[C@]1(CSc2cccnc2)C[C@H](P(C)C)CC[C@@H]1C(N)=O

conformer	shape	ΔE (kcal/mol)
1	C1-N2-C4-C5 -43°; N2-C4-C5-S6 -51°; C4-C5-S6-C7 -93°; C5-S6-C7-C8 137°; C13-C14-P15-C16 -51°; N2 on C4 equatorial; C5 on C4 axial; P15 on C14 equatorial; C21 on C20 axial; hydrogen bond N22-H···N2 1.88 Å	0.00
2	C1-N2-C4-C5 -45°; N2-C4-C5-S6 -64°; C4-C5-S6-C7 -164°; C5-S6-C7-C8 163°; C13-C14-P15-C16 -48°; N2 on C4 equatorial; C5 on C4 axial; P15 on C14 equatorial; C21 on C20 axial; hydrogen bond N22-H···N2 1.88 Å	0.36
3	C1-N2-C4-C5 -60°; N2-C4-C5-S6 87°; C4-C5-S6-C7 -126°; C5-S6-C7-C8 135°; C13-C14-P15-C16 178°; N2 on C4 equatorial; C5 on C4 axial; P15 on C14 equatorial; C21 on C20 axial; hydrogen bond N22-H···N2 1.91 Å	0.60
4	C1-N2-C4-C5 59°; N2-C4-C5-S6 -88°; C4-C5-S6-C7 138°; C5-S6-C7-C8 -136°; C13-C14-P15-C16 -46°; N2 on C4 equatorial; C5 on C4 axial; P15 on C14 equatorial; C21 on C20 axial; hydrogen bond N22-H···N2 1.96 Å	1.11
5	C1-N2-C4-C5 -59°; N2-C4-C5-S6 -155°; C4-C5-S6-C7 79°; C5-S6-C7-C8 36°; C13-C14-P15-C16 -56°; N2 on C4 equatorial; C5 on C4 axial; P15 on C14 equatorial; C21 on C20 axial; hydrogen bond N22-H···N2 1.95 Å	2.51